## Electron affinities of radicals, computed (gas phase, 298.15 K, from a machine-learned potential, ±0.5 kcal/mol)

| radical | anion | electron affinity (kcal/mol) |
| --- | --- | --- |
| CSC1CCC(C[NH])C1 | CSC1CCC(C[NH-])C1 | 22.3 |
| COCOC(=O)[C](C)O | COCOC(=O)[C-](C)O | 30.6 |
| N#C[C](O)CO | N#C[C-](O)CO | 34.0 |
| C=CCC=CC=C[NH] | C=CCC=CC=C[NH-] | 34.5 |
| COCOC(=O)C(C)[O] | COCOC(=O)C(C)[O-] | 55.4 |
| FN1CCC([S])CC1 | FN1CCC([S-])CC1 | 55.6 |
| CCOC=CC([NH])=O | CCOC=CC([NH-])=O | 64.2 |
| C[N]c1nnno1 | C[N-]c1nnno1 | 71.4 |
| N#CC(O)C[O] | N#CC(O)C[O-] | 73.0 |
| N#CC([O])CO | N#CC([O-])CO | 77.0 |